Computed conformers of Cl[C@H]1CCCSC1 (gas phase, atoms numbered as in the SMILES, hydrogens last, ±0.004 eV):

{"conformer": "1", "shape": "Cl1 on C2 equatorial", "energy_above_the_lowest_ev": 0.000}
{"conformer": "2", "shape": "Cl1 on C2 axial", "energy_above_the_lowest_ev": 0.093}
{"conformer": "3", "shape": "differs in other angles", "energy_above_the_lowest_ev": 0.248}
{"conformer": "4", "shape": "differs in other angles", "energy_above_the_lowest_ev": 0.294}
{"conformer": "5", "shape": "differs in other angles", "energy_above_the_lowest_ev": 0.300}